Bond lengths and angles, computed (isolated molecules, atoms numbered as in the SMILES, hydrogens last)

**CCc1cc(C(=O)O)on1**

| bond | length (Å) |
| --- | --- |
| C1-C2 | 1.526 |
| C2-C3 | 1.491 |
| C3:C4 | 1.422 |
| C4:C5 | 1.354 |
| C5-C6 | 1.473 |
| C6=O7 | 1.203 |
| C6-O8 | 1.339 |
| C5:O9 | 1.342 |
| O9:N10 | 1.389 |
| N10:C3 | 1.312 |

| angle | value (degrees) |
| --- | --- |
| C1-C2-C3 | 111.9 |
| C2-C3-C4 | 128.6 |
| C2-C3-N10 | 120.3 |
| C4-C3-N10 | 111.0 |
| C3-C4-C5 | 103.5 |
| C4-C5-C6 | 129.6 |
| C4-C5-O9 | 110.8 |
| C6-C5-O9 | 119.6 |
| C5-C6-O7 | 122.9 |
| C5-C6-O8 | 112.7 |
| O7-C6-O8 | 124.4 |
| C5-O9-N10 | 108.1 |
| O9-N10-C3 | 106.6 |

**C=CCC[C@H](N=O)[C@H]1CO1**

| bond | length (Å) |
| --- | --- |
| C1=C2 | 1.332 |
| C2-C3 | 1.496 |
| C3-C4 | 1.527 |
| C4-C5 | 1.524 |
| C5-N6 | 1.487 |
| N6=O7 | 1.208 |
| C5-C8 | 1.505 |
| C8-C9 | 1.460 |
| C9-O10 | 1.433 |
| O10-C8 | 1.424 |

| angle | value (degrees) |
| --- | --- |
| C1-C2-C3 | 124.2 |
| C2-C3-C4 | 111.7 |
| C3-C4-C5 | 113.0 |
| C4-C5-N6 | 107.8 |
| C4-C5-C8 | 111.1 |
| N6-C5-C8 | 106.9 |
| C5-N6-O7 | 113.6 |
| C5-C8-C9 | 121.1 |
| C5-C8-O10 | 114.4 |
| C9-C8-O10 | 59.6 |
| C8-C9-O10 | 59.0 |
| C9-O10-C8 | 61.4 |

**C=CNCC(=O)O**

| bond | length (Å) |
| --- | --- |
| C1=C2 | 1.340 |
| C2-N3 | 1.379 |
| N3-C4 | 1.431 |
| C4-C5 | 1.503 |
| C5=O6 | 1.203 |
| C5-O7 | 1.343 |

| angle | value (degrees) |
| --- | --- |
| C1-C2-N3 | 126.1 |
| C2-N3-C4 | 119.1 |
| N3-C4-C5 | 109.7 |
| C4-C5-O6 | 125.1 |
| C4-C5-O7 | 111.5 |
| O6-C5-O7 | 123.4 |

**NC(=O)C#Cc1c(S(N)(=O)=O)nc(Br)c2c1[C@H]([N+](=O)[O-])CO2**

| bond | length (Å) |
| --- | --- |
| N1-C2 | 1.352 |
| C2=O3 | 1.213 |
| C2-C4 | 1.463 |
| C4#C5 | 1.207 |
| C5-C6 | 1.418 |
| C6:C7 | 1.405 |
| C7-S8 | 1.795 |
| S8-N9 | 1.619 |
| S8=O10 | 1.422 |
| S8=O11 | 1.428 |
| C7:N12 | 1.330 |
| N12:C13 | 1.320 |
| C13-Br14 | 1.872 |
| C13:C15 | 1.392 |
| C15:C16 | 1.382 |
| C16-C17 | 1.491 |
| C17-N18 | 1.522 |
| N18=O19 | 1.215 |
| N18-O20 | 1.219 |
| C17-C21 | 1.532 |
| C21-O22 | 1.448 |
| C16:C6 | 1.390 |
| O22-C15 | 1.345 |

| angle | value (degrees) |
| --- | --- |
| N1-C2-O3 | 125.6 |
| N1-C2-C4 | 111.0 |
| O3-C2-C4 | 123.4 |
| C2-C4-C5 | 170.2 |
| C4-C5-C6 | 175.0 |
| C5-C6-C7 | 122.4 |
| C5-C6-C16 | 122.5 |
| C7-C6-C16 | 115.1 |
| C6-C7-S8 | 121.2 |
| C6-C7-N12 | 124.1 |
| S8-C7-N12 | 114.6 |
| C7-S8-N9 | 105.5 |
| C7-S8-O10 | 105.8 |
| C7-S8-O11 | 108.6 |

**N#Cc1ccc([SiH2]OC[C@H]2CO2)cc1**

| bond | length (Å) |
| --- | --- |
| N1#C2 | 1.158 |
| C2-C3 | 1.435 |
| C3:C4 | 1.396 |
| C4:C5 | 1.388 |
| C5:C6 | 1.400 |
| C6-Si7 | 1.866 |
| Si7-O8 | 1.644 |
| O8-C9 | 1.415 |
| C9-C10 | 1.496 |
| C10-C11 | 1.461 |
| C11-O12 | 1.431 |
| C6:C13 | 1.401 |
| C13:C14 | 1.388 |
| C14:C3 | 1.396 |
| O12-C10 | 1.434 |

| angle | value (degrees) |
| --- | --- |
| N1-C2-C3 | 179.9 |
| C2-C3-C4 | 119.8 |
| C2-C3-C14 | 119.8 |
| C4-C3-C14 | 120.4 |
| C3-C4-C5 | 119.5 |
| C4-C5-C6 | 121.1 |
| C5-C6-Si7 | 121.2 |
| C5-C6-C13 | 118.3 |
| Si7-C6-C13 | 120.4 |
| C6-Si7-O8 | 110.9 |
| Si7-O8-C9 | 124.0 |
| O8-C9-C10 | 111.5 |
| C9-C10-C11 | 120.4 |
| C9-C10-O12 | 114.6 |

**C[C@H]1CCC[C@H](C(C)(C)C)[C@@H]1C(=O)Nc1ccccc1**

| bond | length (Å) |
| --- | --- |
| C1-C2 | 1.527 |
| C2-C3 | 1.530 |
| C3-C4 | 1.524 |
| C4-C5 | 1.526 |
| C5-C6 | 1.532 |
| C6-C7 | 1.554 |
| C7-C8 | 1.531 |
| C7-C9 | 1.530 |
| C7-C10 | 1.533 |
| C6-C11 | 1.547 |
| C11-C12 | 1.520 |
| C12=O13 | 1.218 |
| C12-N14 | 1.372 |
| N14-C15 | 1.406 |
| C15:C16 | 1.398 |
| C16:C17 | 1.386 |
| C17:C18 | 1.391 |
| C18:C19 | 1.389 |
| C19:C20 | 1.392 |
| C11-C2 | 1.550 |
| C20:C15 | 1.395 |

| angle | value (degrees) |
| --- | --- |
| C1-C2-C3 | 112.0 |
| C1-C2-C11 | 110.8 |
| C3-C2-C11 | 111.8 |
| C2-C3-C4 | 112.2 |
| C3-C4-C5 | 111.1 |
| C4-C5-C6 | 110.9 |
| C5-C6-C7 | 114.4 |
| C5-C6-C11 | 110.9 |
| C7-C6-C11 | 115.4 |
| C6-C7-C8 | 110.1 |
| C6-C7-C9 | 113.8 |
| C6-C7-C10 | 108.5 |
| C8-C7-C9 | 108.9 |
| C8-C7-C10 | 107.2 |